Computed bond strengths (gas phase, 298.15 K, from a machine-learned potential, ±1.8 kJ/mol)

O=C1OCC1C1CO1:

bond: radicals formed | bond dissociation enthalpy (kJ/mol)
C-C: O=C1[CH]CO1 + [CH]1CO1 | 400.9
C-H: O=C1O[CH]C1C1CO1 + [H] | 427.8
C-H: O=C1OC[C]1C1CO1 + [H] | 403.7
C-H: O=C1OCC1[C]1CO1 + [H] | 428.6
C-H: O=C1OCC1C1[CH]O1 + [H] | 438.1

O=C1OCC1CCl:

C-C: O=C1[CH]CO1 + [CH2]Cl | 366.5
C-Cl: [CH2]C1COC1=O + [Cl] | 348.8
C-H: O=C1O[CH]C1CCl + [H] | 428.3
C-H: O=C1OC[C]1CCl + [H] | 409.1
C-H: O=C1OCC1[CH]Cl + [H] | 406.4

O=C1OCC1CF:

C-C: O=C1[CH]CO1 + [CH2]F | 379.6
C-F: [CH2]C1COC1=O + [F] | 465.7
C-H: O=C1O[CH]C1CF + [H] | 428.1
C-H: O=C1OC[C]1CF + [H] | 414.5
C-H: O=C1OCC1[CH]F + [H] | 414.3

O=C1OCC1F:

C-F: O=C1[CH]CO1 + [F] | 448.2
C-H: O=C1O[CH]C1F + [H] | 424.7
C-H: O=C1OC[C]1F + [H] | 409.4